Calculated conformers (gas phase, atoms numbered as in the SMILES, hydrogens last, ±0.4 kJ/mol)

OCCc1nnoc1/C=N\c1nnsn1:

conformer	shape	ΔE (kJ/mol)
1	H16-O1-C2-C3 -73°; O1-C2-C3-C4 -58°; C2-C3-C4-N5 -106°; O7-C8-C9-N10 -150°; C9-N10-C11-N12 -116°; hydrogen bond O1-H···N12 2.18 Å	0.0
2	H16-O1-C2-C3 173°; O1-C2-C3-C4 -65°; C2-C3-C4-N5 -95°; O7-C8-C9-N10 -12°; C9-N10-C11-N12 -72°	3.5
3	H16-O1-C2-C3 169°; O1-C2-C3-C4 -66°; C2-C3-C4-N5 -99°; O7-C8-C9-N10 3°; C9-N10-C11-N12 82°	3.5
4	H16-O1-C2-C3 -166°; O1-C2-C3-C4 67°; C2-C3-C4-N5 103°; O7-C8-C9-N10 -14°; C9-N10-C11-N12 -69°	3.6

Oc1ccc2ccc(F)nc2c1:

conformer	shape	ΔE (kJ/mol)
1	H13-O1-C2-C3 179°	0.0
2	H13-O1-C2-C3 -1°	4.3

C=CCOC(=O)C[C@](C)(OCC)c1ccc2[nH]cnc2c1:

conformer	shape	ΔE (kJ/mol)
1	C1-C2-C3-O4 118°; C2-C3-O4-C5 -174°; C3-O4-C5-O6 -8°; O4-C5-C7-C8 -98°; C5-C7-C8-C9 -73°	0.0
2	C1-C2-C3-O4 -124°; C2-C3-O4-C5 -178°; C3-O4-C5-O6 3°; O4-C5-C7-C8 112°; C5-C7-C8-C9 67°	9.9
3	C1-C2-C3-O4 -115°; C2-C3-O4-C5 -81°; C3-O4-C5-O6 -6°; O4-C5-C7-C8 -115°; C5-C7-C8-C9 -80°	10.9
4	C1-C2-C3-O4 -120°; C2-C3-O4-C5 171°; C3-O4-C5-O6 8°; O4-C5-C7-C8 93°; C5-C7-C8-C9 -179°	14.6

ON[C@H]1CCC[C@H]1C(F)F:

conformer	shape	ΔE (kJ/mol)
1	H11-O1-N2-C3 127°; O1-N2-C3-C4 -69°; C6-C7-C8-F9 178°	0.0
2	H11-O1-N2-C3 105°; O1-N2-C3-C4 158°; C6-C7-C8-F9 -53°	2.3
3	H11-O1-N2-C3 -126°; O1-N2-C3-C4 69°; C6-C7-C8-F9 -68°	3.8
4	H11-O1-N2-C3 126°; O1-N2-C3-C4 63°; C6-C7-C8-F9 -57°	5.2
5	H11-O1-N2-C3 -134°; O1-N2-C3-C4 -40°; C6-C7-C8-F9 -176°	8.3

ON[C@H]1CCC[C@@H]1C(F)F:

conformer	shape	ΔE (kJ/mol)
1	H11-O1-N2-C3 -125°; O1-N2-C3-C4 73°; C6-C7-C8-F9 -176°	0.0
2	H11-O1-N2-C3 126°; O1-N2-C3-C4 -71°; C6-C7-C8-F9 -175°	0.6
3	H11-O1-N2-C3 -123°; O1-N2-C3-C4 74°; C6-C7-C8-F9 66°	4.6
4	H11-O1-N2-C3 -118°; O1-N2-C3-C4 -57°; C6-C7-C8-F9 169°	9.3
5	H11-O1-N2-C3 128°; O1-N2-C3-C4 53°; C6-C7-C8-F9 170°	12.6

CCSc1nn[nH]c1C(=O)Oc1nocc1C#N:

conformer	shape	ΔE (kJ/mol)
1	C1-C2-S3-C4 -76°; C2-S3-C4-N5 -7°; N7-C8-C9-O10 1°; C8-C9-O11-C12 -175°; C9-O11-C12-N13 -122°	0.0
2	C1-C2-S3-C4 77°; C2-S3-C4-N5 4°; N7-C8-C9-O10 0°; C8-C9-O11-C12 176°; C9-O11-C12-N13 124°	0.0
3	C1-C2-S3-C4 76°; C2-S3-C4-N5 5°; N7-C8-C9-O10 -2°; C8-C9-O11-C12 -176°; C9-O11-C12-N13 -123°	0.1
4	C1-C2-S3-C4 180°; C2-S3-C4-N5 1°; N7-C8-C9-O10 -2°; C8-C9-O11-C12 -177°; C9-O11-C12-N13 -123°	2.1
5	C1-C2-S3-C4 -76°; C2-S3-C4-N5 -5°; N7-C8-C9-O10 -178°; C8-C9-O11-C12 179°; C9-O11-C12-N13 120°	3.5